Bond strengths of CC(CCC(N)=O)c1ccccc1, calculated (gas phase, 298.15 K, machine-learned potential, ±0.6 kcal/mol):

bond: radicals formed | bond dissociation enthalpy (kcal/mol)
C-C: C[CH]c1ccccc1 + [CH2]CC(N)=O | 78.0
C-C: [CH3] + NC(=O)CC[CH]c1ccccc1 | 78.1
C-C: [CH2]C(C)c1ccccc1 + [CH2]C(N)=O | 88.0
C-H: C[C](CCC(N)=O)c1ccccc1 + [H] | 88.7
C-C: [CH2]CC(C)c1ccccc1 + N[C]=O | 88.7
C-H: CC(C[CH]C(N)=O)c1ccccc1 + [H] | 94.8
C-N: CC(CC[C]=O)c1ccccc1 + [NH2] | 99.1
C-H: CC([CH]CC(N)=O)c1ccccc1 + [H] | 99.2
C-H: [CH2]C(CCC(N)=O)c1ccccc1 + [H] | 101.7
C-C: C[CH]CCC(N)=O + [c]1ccccc1 | 102.8
N-H: CC(CCC([NH])=O)c1ccccc1 + [H] | 111.9
C-H: CC(CCC(N)=O)c1[c]cccc1 + [H] | 112.0
C-H: CC(CCC(N)=O)c1c[c]ccc1 + [H] | 112.3
C-H: CC(CCC(N)=O)c1cc[c]cc1 + [H] | 112.9